## Proton affinities, calculated (isolated molecules, 298.15 K, from a machine-learned potential, ±0.6 kcal/mol)

### SC=Cc1cccc(-c2cccs2)c1

ion formed	atom	proton affinity (kcal/mol)
[SH2+]C=Cc1cccc(-c2cccs2)c1	S	190.7

### Sc1cccc(C=CCCl)c1

ion formed	atom	proton affinity (kcal/mol)
[SH2+]c1cccc(C=CCCl)c1	S	189.6

### Sc1cccc(C=Cc2ccc(Cl)cc2)c1

ion formed	atom	proton affinity (kcal/mol)
[SH2+]c1cccc(C=Cc2ccc(Cl)cc2)c1	S	190.4